Bond dissociation enthalpy by substituent (computed, gas phase, 298.15 K, machine-learned potential, ±3 kJ/mol):

substituent: molecule; product; bond dissociation enthalpy (kJ/mol)
amino: CC(C)c1ccc2cc(N)oc2c1; CC(C)c1[c]cc2cc(N)oc2c1 + [H]; 470.2
cyclopropyl: CC(C)c1ccc2cc(C3CC3)oc2c1; CC(C)c1[c]cc2cc(C3CC3)oc2c1 + [H]; 470.2
acetamido: CC(=O)Nc1cc2ccc(C(C)C)cc2o1; CC(=O)Nc1cc2c[c]c(C(C)C)cc2o1 + [H]; 470.3
tert-butyl: CC(C)c1ccc2cc(C(C)(C)C)oc2c1; CC(C)c1[c]cc2cc(C(C)(C)C)oc2c1 + [H]; 470.3
isopropyl: CC(C)c1ccc2cc(C(C)C)oc2c1; CC(C)c1[c]cc2cc(C(C)C)oc2c1 + [H]; 470.4
phenyl: CC(C)c1ccc2cc(-c3ccccc3)oc2c1; CC(C)c1[c]cc2cc(-c3ccccc3)oc2c1 + [H]; 470.5
acetoxy: CC(=O)Oc1cc2ccc(C(C)C)cc2o1; CC(=O)Oc1cc2c[c]c(C(C)C)cc2o1 + [H]; 470.5
aminomethyl: CC(C)c1ccc2cc(CN)oc2c1; CC(C)c1[c]cc2cc(CN)oc2c1 + [H]; 470.6
vinyl: C=Cc1cc2ccc(C(C)C)cc2o1; C=Cc1cc2c[c]c(C(C)C)cc2o1 + [H]; 470.7
fluoro: CC(C)c1ccc2cc(F)oc2c1; CC(C)c1[c]cc2cc(F)oc2c1 + [H]; 470.7
bromo: CC(C)c1ccc2cc(Br)oc2c1; CC(C)c1[c]cc2cc(Br)oc2c1 + [H]; 471.0
ethynyl: C#Cc1cc2ccc(C(C)C)cc2o1; C#Cc1cc2c[c]c(C(C)C)cc2o1 + [H]; 471.0
acetyl: CC(=O)c1cc2ccc(C(C)C)cc2o1; CC(=O)c1cc2c[c]c(C(C)C)cc2o1 + [H]; 471.2
formyl: CC(C)c1ccc2cc(C=O)oc2c1; CC(C)c1[c]cc2cc(C=O)oc2c1 + [H]; 471.4
carboxy: CC(C)c1ccc2cc(C(=O)O)oc2c1; CC(C)c1[c]cc2cc(C(=O)O)oc2c1 + [H]; 471.4
methylsulfonyl: CC(C)c1ccc2cc(S(C)(=O)=O)oc2c1; CC(C)c1[c]cc2cc(S(C)(=O)=O)oc2c1 + [H]; 471.8
cyano: CC(C)c1ccc2cc(C#N)oc2c1; CC(C)c1[c]cc2cc(C#N)oc2c1 + [H]; 471.9
nitro: CC(C)c1ccc2cc([N+](=O)[O-])oc2c1; CC(C)c1[c]cc2cc([N+](=O)[O-])oc2c1 + [H]; 472.0
methylthio: CSc1cc2ccc(C(C)C)cc2o1; CSc1cc2c[c]c(C(C)C)cc2o1 + [H]; 472.0
mercapto: CC(C)c1ccc2cc(S)oc2c1; CC(C)c1[c]cc2cc(S)oc2c1 + [H]; 473.1